# Calculated reaction enthalpies from bond strengths (gas phase, 298.15 K, bond dissociation enthalpies in kcal/mol, machine-learned potential, ±0.5 kcal/mol)

COC(=O)C(O)C(C)O + C → COC(=O)C(O)C(C)C + O
Broken: C-O in COC(=O)C(O)C(C)O 98.0, C-H in C 104.7
Formed: C-C in COC(=O)C(O)C(C)C 89.8, O-H in O 118.6
ΔH = 202.7 - 208.4 = -5.7 kcal/mol

CN(C)CC(F)[SiH3] + F → FF + CN(C)CC[SiH3]
Broken: F-C in CN(C)CC(F)[SiH3] 105.2, F-H in F 136.3
Formed: F-F in FF 38.3, C-H in CN(C)CC[SiH3] 97.2
ΔH = 241.5 - 135.5 = 106.0 kcal/mol

CC(C)CCCCCC(F)(F)F + N → NC(F)(F)F + CCCCCC(C)C
Broken: C-C in CC(C)CCCCCC(F)(F)F 101.6, N-H in N 107.2
Formed: C-N in NC(F)(F)F 104.3, C-H in CCCCCC(C)C 101.4
ΔH = 208.8 - 205.7 = 3.1 kcal/mol